## Acidities (calculated, gas phase, 298.15 K, machine-learned potential, ±2 kJ/mol)

### C#Cc1ccc(C(C)(C)C)nc1

ion formed: atom; deprotonation enthalpy (kJ/mol)
- [C-]#Cc1ccc(C(C)(C)C)nc1: C; 1537

### COC(=O)CN=CCC(N)=O

- COC(=O)[CH-]N=CCC(N)=O: C; 1460
- COC(=O)CN=C[CH-]C(N)=O: C; 1462
- COC(=O)CN=CCC([NH-])=O: N; 1493